Reaction energies, calculated (isolated molecules, 298.15 K, from a machine-learned potential, ±5 kJ/mol):

| reaction | type | ΔH (kJ/mol) | Gibbs energy of reaction (kJ/mol) | log10 K |
| --- | --- | --- | --- | --- |
| CC(C)(CC(N)=O)OB(O)C1CCSCc2ccccc2C1 + ClCl = CC(C)(CC(N)=O)OB(O)C1Cc2ccccc2CSCC1Cl + Cl | chlorination of a saturated carbon | -122 | -122 | 21.3 |
| CC(C)(CC(N)=O)OB(O)C1CCSCc2ccccc2C1 + ClCl = CC(CCl)(CC(N)=O)OB(O)C1CCSCc2ccccc2C1 + Cl | chlorination of a saturated carbon | -103 | -100 | 17.6 |
| CC(C)(CC(N)=O)OB(O)C1CCSCc2ccccc2C1 + ClCl = CC(C)(CC(N)=O)OB(O)C1CCSCc2cccc(Cl)c2C1 + Cl | chlorination of the aromatic ring | -125 | -124 | 21.8 |
| CC(C)(CC(N)=O)OB(O)C1CCSCc2ccccc2C1 + O[N+](=O)[O-] = CC(C)(CC(N)=O)OB(O)C1CCSCc2cccc([N+](=O)[O-])c2C1 + O | nitration of the aromatic ring with nitric acid | -111 | -107 | 18.8 |